Geometry, computed (isolated molecules, Å, at the energy minimum)

31
C13H15NO2
C -0.933 1.428 0.457
H 0.214 0.383 -0.997
C -1.917 3.234 1.724
C 2.714 -3.354 -2.529
H -0.543 -0.859 1.597
H 2.637 -2.437 -3.092
O 2.432 -0.895 -1.057
H -5.041 3.706 0.925
H -2.308 0.344 -0.786
C 2.319 -3.248 -1.070
H 2.433 -4.260 -3.041
C -3.177 2.955 1.195
H -4.090 4.602 1.945
H 0.755 -2.774 1.044
H -1.805 4.050 2.427
O 1.442 1.237 0.419
H 1.822 -4.094 -0.621
H 0.164 2.711 1.766
C -3.303 1.901 0.288
H 2.135 0.717 -0.010
C 0.910 -1.858 0.487
H 4.220 -4.376 -1.269
N -4.302 3.677 1.607
H 4.391 -2.551 -1.357
C 3.767 -3.422 -1.487
C 1.924 -1.906 -0.585
H -4.273 1.672 -0.135
C -2.192 1.152 -0.073
C 0.172 -0.778 0.786
C -0.810 2.479 1.360
C 0.243 0.565 0.083

Structure: Nc1ccc([C@@H](O)/C=C\C(=O)C2CC2)cc1

27
C10H12O5
C -1.324 1.204 -0.355
O -1.024 -0.020 -2.409
C 1.279 0.386 0.397
C 1.642 -0.906 0.031
C -1.430 0.014 -1.270
H 2.169 -2.862 0.725
O 1.101 1.285 -0.630
C -2.197 -2.173 -1.503
H 1.929 -2.272 3.121
C -0.099 2.050 -0.680
C 1.387 -0.235 2.713
C 1.882 -1.860 1.013
O -0.138 2.575 -1.954
H 1.735 -1.139 -1.020
C 1.749 -1.529 2.357
H -2.727 -2.893 -0.891
H -1.314 0.877 0.680
O -2.052 -1.006 -0.681
H 0.890 1.743 2.010
H 0.565 3.731 -0.122
H -0.216 1.820 -2.555
H 1.290 0.031 3.756
H -2.199 1.834 -0.507
H -2.762 -1.935 -2.400
C 1.159 0.734 1.740
O -0.078 3.099 0.217
H -1.218 -2.552 -1.784

Structure: COC(=O)CC(O)(O)Oc1ccccc1

16
C8H7N
C -2.530 2.881 -0.193
N -0.021 0.431 0.258
H 0.343 1.065 0.945
H -3.090 3.774 -0.075
C -0.288 -1.326 -1.062
H 2.010 -2.293 0.145
H -0.126 -2.279 -1.534
C -1.337 -0.417 -1.320
H 2.208 0.228 1.892
H 3.336 -1.225 1.867
C -1.900 1.859 -0.333
C 0.518 -0.780 -0.079
C 2.455 -0.740 1.476
H -2.143 -0.524 -2.024
C 1.716 -1.323 0.525
C -1.150 0.669 -0.487

Structure: C#Cc1ccc(C=C)[nH]1

23
C9H11FOSi
H 3.387 -1.532 -2.082
C 1.513 0.925 0.183
H -3.261 -0.279 -2.059
O 2.510 1.817 0.436
H 0.102 2.459 -0.120
H -0.933 -0.128 2.299
H 4.404 -0.130 -0.433
C -3.143 -1.039 -0.067
H -1.330 1.257 -1.725
C 1.694 -0.322 -0.280
H 0.788 -0.898 -0.426
H 0.242 1.920 1.535
F -4.186 -1.866 -0.248
H 3.571 -2.284 0.182
C -1.661 0.622 -0.914
C -1.439 -0.155 1.343
H -2.867 -1.659 1.958
C -2.739 -0.234 -1.115
Si 3.312 -1.108 -0.671
C 0.190 1.566 0.503
C -0.999 0.672 0.311
H 3.357 1.412 0.224
C -2.515 -1.017 1.165

Structure: O/C(=C\[SiH3])Cc1ccc(F)cc1

20
C6H10ClNO2
H 2.595 -0.607 -0.020
C -1.480 -0.144 -0.713
N -0.057 0.147 -0.670
C -1.947 -0.539 0.671
H 2.843 -1.132 -1.694
Cl 0.706 -0.567 2.360
H -0.168 1.613 2.375
O 0.443 -1.694 -1.880
H -0.184 2.106 0.007
C -0.281 0.797 1.669
H -2.012 0.749 -1.046
H 2.548 0.579 -1.330
H -1.482 -1.478 0.974
C 0.281 1.159 0.300
H -3.028 -0.636 0.717
O -1.620 0.476 1.629
C 2.299 -0.445 -1.056
C 0.829 -0.734 -1.236
H 1.353 1.302 0.365
H -1.639 -0.951 -1.422

Structure: CC(=O)N1CCO[C@@H](Cl)C1

12
C3H7OP
H 1.495 -0.730 0.459
H -1.304 1.108 2.419
C -0.413 0.726 0.436
H -0.208 -1.376 -1.477
H 1.350 -1.137 -2.301
H 0.170 0.010 2.438
P 1.170 0.349 -0.392
H -0.982 1.537 -0.009
C -0.621 0.478 1.864
H 0.057 0.036 -2.522
C 0.520 -0.638 -1.803
O -1.235 -0.364 0.888

Structure: C[P@@H][C@@H]1CO1